## Effects of one substituent, calculated (isolated molecules, 298.15 K, ±0.02 eV)

### Bond dissociation enthalpy

substituent	molecule	product	bond dissociation enthalpy (eV)
cyano	N#CCOC(=O)C(N)S	N#CCOC(=O)[C](N)S + [H]	3.393
hydroxymethyl	NC(S)C(=O)OCCO	N[C](S)C(=O)OCCO + [H]	3.409
benzyl	NC(S)C(=O)OCCc1ccccc1	N[C](S)C(=O)OCCc1ccccc1 + [H]	3.427
acetoxy	CC(=O)OCOC(=O)C(N)S	CC(=O)OCOC(=O)[C](N)S + [H]	3.441
vinyl	C=CCOC(=O)C(N)S	C=CCOC(=O)[C](N)S + [H]	3.458

substituent	molecule	product	bond dissociation enthalpy (eV)
H	CC(=O)NCCN	CC(=O)NCC[NH] + [H]	4.333
phenyl	CC(=O)NCC(N)c1ccccc1	CC(=O)NCC([NH])c1ccccc1 + [H]	4.343
fluoromethyl	CC(=O)NCC(N)CF	CC(=O)NCC([NH])CF + [H]	4.371
2-furyl	CC(=O)NCC(N)c1ccco1	CC(=O)NCC([NH])c1ccco1 + [H]	4.401
carboxymethyl	CC(=O)NCC(N)CC(=O)O	CC(=O)NCC([NH])CC(=O)O + [H]	4.486

### Oxime formation with NO

substituent	molecule	product	reaction enthalpy (eV)
carboxy	O=C(CBr)CC(O)C(=O)O	O=C(O)C(O)CC(CBr)=NO + O	-0.528
4-cyanophenyl	N#Cc1ccc(C(O)CC(=O)CBr)cc1	N#Cc1ccc(C(O)CC(CBr)=NO)cc1 + O	-0.528
vinyl	C=CC(O)CC(=O)CBr	C=CC(O)CC(CBr)=NO + O	-0.522
cyano	N#CC(O)CC(=O)CBr	N#CC(O)CC(CBr)=NO + O	-0.498
H	O=C(CBr)CCO	OCCC(CBr)=NO + O	-0.481